Computed electron affinities of radicals (isolated molecules, 298.15 K, machine-learned potential, ±0.5 kcal/mol)

| radical | anion | electron affinity (kcal/mol) |
| --- | --- | --- |
| [NH]S(=O)(=O)C1CCCS1 | [NH-]S(=O)(=O)C1CCCS1 | 78.7 |
| NS(=O)(=O)[C]1CCCS1 | NS(=O)(=O)[C-]1CCCS1 | 41.9 |
| [NH]S(=O)(=O)C1CCN1 | [NH-]S(=O)(=O)C1CCN1 | 79.3 |
| NS(=O)(=O)[C]1CCN1 | NS(=O)(=O)[C-]1CCN1 | 34.1 |
| [NH]S(=O)(=O)C1CCO1 | [NH-]S(=O)(=O)C1CCO1 | 79.0 |
| NS(=O)(=O)[C]1CCO1 | NS(=O)(=O)[C-]1CCO1 | 36.7 |
| [NH]S(=O)(=O)C1CCSC1 | [NH-]S(=O)(=O)C1CCSC1 | 80.7 |
| NS(=O)(=O)[C]1CCSC1 | NS(=O)(=O)[C-]1CCSC1 | 50.8 |